## Calculated heats of reaction (isolated molecules, 298.15 K, machine-learned potential, ±3 kJ/mol)

| reaction | type | reaction enthalpy (kJ/mol) | Gibbs energy of reaction (kJ/mol) |
| --- | --- | --- | --- |
| CP(C)(=O)C1CCCC(C(N)=O)C1 + ClCl -> CP(=O)(CCl)C1CCCC(C(N)=O)C1 + Cl | chlorination of a saturated carbon | -102.0 | -101.0 |
| O=CN(CCCl)Cc1ccc(F)cc1 + OO -> O=C(O)N(CCCl)Cc1ccc(F)cc1 + O | oxidation of the C(=O)-H group with hydrogen peroxide | -343.5 | -337.6 |
| CSc1cccc(OC[N+](=O)[O-])c1 + O[N+](=O)[O-] -> CSc1cc(OC[N+](=O)[O-])ccc1[N+](=O)[O-] + O | nitration of the aromatic ring with nitric acid | -101.2 | -95.2 |
| CC(=O)N(C)Cc1ccc(F)cc1 + ClCl -> CC(=O)N(C)C(Cl)c1ccc(F)cc1 + Cl | chlorination of a saturated carbon | -123.3 | -120.5 |
| C=CC1CCCC1C(C)(C)C + BrBr -> CC(C)(C)C1CCCC1C(Br)CBr | addition of bromine to the C=C bond | -128.5 | -77.7 |
| Brc1ccc2cc[nH]c2c1 + O[N+](=O)[O-] -> O=[N+]([O-])c1c[nH]c2cc(Br)ccc12 + O | nitration of the aromatic ring with nitric acid | -126.1 | -120.1 |
| CC(C)CC(C)CCc1ccccc1 + C -> CC + CC(C)CCCCc1ccccc1 | exchange of groups with methane | 17.1 | 11.9 |
| CCC(=O)CCO + C#N -> CCC(O)(C#N)CCO | addition of hydrogen cyanide to the carbonyl group | -45.8 | 3.8 |
| CS(=O)(=O)c1ccnc(S(C)(=O)=O)c1 + ClCl -> CS(=O)(=O)c1ccnc(S(=O)(=O)CCl)c1 + Cl | chlorination of a saturated carbon | -95.5 | -92.2 |
| C=CCSC=CC(=O)OC + ClCl -> C=CC(Cl)SC=CC(=O)OC + Cl | chlorination of a saturated carbon | -110.4 | -106.7 |
| CCc1cc(Br)cc(C=O)c1 + CN -> CCc1cc(Br)cc(C=NC)c1 + O | imine formation with methylamine | -23.1 | -18.1 |
| NCC(=O)SCC1CC1 + [H][H] -> CC(C)CSC(=O)CN | opening of the three-membered ring with hydrogen | -159.6 | -126.2 |